Conformers (computed, isolated molecules, atoms numbered as in the SMILES, hydrogens last, ±0.004 eV)

CC(C)c1ccc2c(c1)O[C@@H]2CO:

| conformer | shape | relative energy (eV) |
| --- | --- | --- |
| 1 | C1-C2-C4-C5 118°; O10-C11-C12-O13 66°; C11-C12-O13-H27 -60° | 0.000 |
| 2 | C1-C2-C4-C5 119°; O10-C11-C12-O13 -55°; C11-C12-O13-H27 53° | 0.021 |
| 3 | C1-C2-C4-C5 63°; O10-C11-C12-O13 -55°; C11-C12-O13-H27 53° | 0.035 |
| 4 | C1-C2-C4-C5 -118°; O10-C11-C12-O13 -176°; C11-C12-O13-H27 178° | 0.098 |
| 5 | C1-C2-C4-C5 62°; O10-C11-C12-O13 77°; C11-C12-O13-H27 -166° | 0.118 |

CC(C)c1ccc2c(c1CO)CCCC[C@@H](N)C2:

| conformer | shape | relative energy (eV) |
| --- | --- | --- |
| 1 | C1-C2-C4-C5 71°; C8-C9-C10-O11 96°; C9-C10-O11-H30 -179°; C15-C16-N17-H40 -55° | 0.000 |
| 2 | C1-C2-C4-C5 -122°; C8-C9-C10-O11 77°; C9-C10-O11-H30 45°; C15-C16-N17-H40 60° | 0.020 |
| 3 | C1-C2-C4-C5 -92°; C8-C9-C10-O11 -78°; C9-C10-O11-H30 -46°; C15-C16-N17-H40 58° | 0.178 |
| 4 | C1-C2-C4-C5 87°; C8-C9-C10-O11 97°; C9-C10-O11-H30 -33°; C15-C16-N17-H40 67° | 0.218 |
| 5 | C1-C2-C4-C5 90°; C8-C9-C10-O11 80°; C9-C10-O11-H30 44°; C15-C16-N17-H40 -173° | 0.241 |

CC(C)c1ccc2c(ccc3ncccc32)c1:

| conformer | shape | relative energy (eV) |
| --- | --- | --- |
| 1 | C1-C2-C4-C5 62° | 0.000 |
| 2 | C1-C2-C4-C5 119° | 0.014 |

CC(C)c1ccc2c[nH]nc2n1:

| conformer | shape | relative energy (eV) |
| --- | --- | --- |
| 1 | C1-C2-C4-C5 118° | 0.000 |
| 2 | C1-C2-C4-C5 62° | 0.015 |

CC(C)c1ccc2cccc([C@@H](O)c3ncn[nH]3)c2c1:

| conformer | shape | relative energy (eV) |
| --- | --- | --- |
| 1 | C1-C2-C4-C5 62°; C10-C11-C12-O13 -19°; C11-C12-O13-H34 148°; C11-C12-C14-N15 -149°; hydrogen bond O13-H···N15 2.15 Å | 0.000 |
| 2 | C1-C2-C4-C5 61°; C10-C11-C12-O13 -15°; C11-C12-O13-H34 165°; C11-C12-C14-N15 -174° | 0.007 |
| 3 | C1-C2-C4-C5 60°; C10-C11-C12-O13 120°; C11-C12-O13-H34 151°; C11-C12-C14-N15 -147°; hydrogen bond O13-H···N15 2.20 Å | 0.011 |
| 4 | C1-C2-C4-C5 -121°; C10-C11-C12-O13 -14°; C11-C12-O13-H34 164°; C11-C12-C14-N15 -173° | 0.018 |

CC(C)c1ccc2cccc(NS(=O)(=O)C3CCCCCC3)c2c1:

| conformer | shape | relative energy (eV) |
| --- | --- | --- |
| 1 | C1-C2-C4-C5 -66°; C10-C11-N12-S13 57°; C11-N12-S13-O14 167°; N12-S13-C16-C17 64° | 0.000 |
| 2 | C1-C2-C4-C5 61°; C10-C11-N12-S13 56°; C11-N12-S13-O14 -49°; N12-S13-C16-C17 59° | 0.039 |
| 3 | C1-C2-C4-C5 -159°; C10-C11-N12-S13 57°; C11-N12-S13-O14 -170°; N12-S13-C16-C17 66° | 0.049 |
| 4 | C1-C2-C4-C5 117°; C10-C11-N12-S13 56°; C11-N12-S13-O14 177°; N12-S13-C16-C17 -69° | 0.050 |
| 5 | C1-C2-C4-C5 63°; C10-C11-N12-S13 -96°; C11-N12-S13-O14 -156°; N12-S13-C16-C17 -176° | 0.101 |